## Enthalpies of isomers of C10H11NO (computed, gas phase, 298.15 K, machine-learned potential, ±0.5 kcal/mol)

isomer: relative enthalpy (kcal/mol)
C=CCCC(=O)c1ccncc1: 0.0
O=C(Cc1ccncc1)C1CC1: 3.0